Calculated proton affinities (gas phase, 298.15 K, ±0.02 eV):

**CC(=O)NCC=NCN**

ion formed: atom; proton affinity (eV)
- CC(=O)NCC=[NH+]CN: N; 10.062
- CC(=O)NCC=NC[NH3+]: N; 9.941

**CCC1CCN(CC)CC1**

- CCC1CC[NH+](CC)CC1: N; 10.194